# Calculated electron affinities of radicals (isolated molecules, 298.15 K, machine-learned potential, ±0.019 eV)

| radical | anion | electron affinity (eV) |
| --- | --- | --- |
| [S]c1coc(S)n1 | [S-]c1coc(S)n1 | 2.417 |